Computed enthalpies of isomers (isolated molecules, 298.15 K, ±0.5 kcal/mol):

**C4H7ClN2O3**

| isomer | enthalpy above the lowest of these (kcal/mol) |
| --- | --- |
| CN(CCl)C(=O)C[N+](=O)[O-] | 16.0 |
| CN(C[N+](=O)[O-])C(=O)CCl | 14.5 |
| CNC(=O)[C@@H](CCl)[N+](=O)[O-] | 7.9 |
| NC(=O)[C@@H](Cl)CC[N+](=O)[O-] | 0.0 |

**C12H17NO**

| isomer | enthalpy above the lowest of these (kcal/mol) |
| --- | --- |
| c1nc2c(o1)C[C@@H]2CC1CCCCC1 | 37.4 |
| CO[C@@H]1C[C@]1(N)[C@@H](C)c1ccccc1 | 18.4 |
| c1ccc(CO[C@@H]2CCCNC2)cc1 | 1.5 |
| c1ccc(CN[C@@H]2CCCOC2)cc1 | 1.3 |
| c1ccc(CNC2CCOCC2)cc1 | 0.9 |
| CC(C)c1oc(C#N)cc1C(C)(C)C | 0.0 |